Calculated vibrations (isolated molecules, harmonic):

**C=C(C(=O)CO)[C@]1(C)S[C@@H]1OC(=O)c1nc2c(s1)CCCN2, C14H16N2O4S2**

Vibrational wavenumbers, cm⁻¹: 21, 32, 47, 57, 80, 81, 91, 103, 142, 148, 167, 189, 192, 210, 224, 233, 246, 292, 297, 306, 318, 340, 365, 378, 391, 471, 490, 496, 501, 520, 527, 530, 548, 650, 671, 675, 698, 703, 708, 736, 741, 761, 762, 766, 828, 874, 879, 885, 945, 967, 989, 996, 1004, 1008, 1044, 1077, 1083, 1105, 1110, 1124, 1149, 1151, 1204, 1206, 1214, 1246, 1246, 1272, 1296, 1315, 1346, 1364, 1368, 1375, 1379, 1394, 1406, 1408, 1449, 1459, 1482, 1486, 1492, 1494, 1495, 1505, 1515, 1546, 1607, 1683, 1729, 1789, 2982, 3029, 3036, 3046, 3056, 3079, 3083, 3106, 3112, 3130, 3138, 3157, 3192, 3255, 3545, 3580
Zero-point energy: 7.961 eV
Entropy at 298.15 K (vibrations below 60 cm^-1 counted as 60): 633.2 J/(mol K)
Rotational constants (GHz): 0.450, 0.157, 0.129

**Oc1ccccc1/N=C/[C@H]1CCNC[C@@H]2CC[C@@H]2C1, C16H22N2O**

Vibrational wavenumbers, cm⁻¹: 18, 31, 50, 87, 109, 137, 170, 183, 203, 216, 240, 259, 289, 314, 339, 353, 368, 421, 450, 476, 497, 525, 531, 562, 580, 596, 608, 648, 668, 722, 751, 759, 768, 774, 818, 824, 865, 874, 879, 894, 915, 945, 948, 960, 970, 980, 986, 1010, 1025, 1036, 1049, 1052, 1077, 1098, 1122, 1137, 1148, 1164, 1168, 1185, 1204, 1211, 1225, 1237, 1245, 1262, 1266, 1269, 1282, 1290, 1295, 1309, 1322, 1338, 1344, 1346, 1373, 1382, 1389, 1399, 1401, 1411, 1415, 1480, 1485, 1487, 1492, 1504, 1507, 1510, 1523, 1529, 1640, 1661, 1700, 2990, 3015, 3021, 3024, 3032, 3035, 3044, 3050, 3051, 3060, 3066, 3076, 3082, 3096, 3107, 3122, 3180, 3190, 3205, 3213, 3525, 3696
Zero-point energy: 9.760 eV
Entropy at 298.15 K (vibrations below 60 cm^-1 counted as 60): 542.9 J/(mol K)
Rotational constants (GHz): 0.713, 0.190, 0.169

**Oc1ccccc1/N=C\[C@H]1CCNC[C@H]2CC[C@H]2C1, C16H22N2O**

Vibrational wavenumbers, cm⁻¹: 23, 32, 49, 85, 124, 126, 163, 177, 219, 225, 255, 269, 293, 330, 350, 373, 393, 420, 449, 468, 489, 517, 538, 550, 571, 578, 610, 662, 676, 748, 752, 761, 776, 790, 802, 827, 856, 869, 875, 908, 922, 945, 950, 959, 966, 985, 990, 1011, 1033, 1050, 1057, 1066, 1090, 1115, 1124, 1142, 1158, 1165, 1168, 1176, 1193, 1196, 1222, 1241, 1249, 1252, 1264, 1274, 1279, 1288, 1293, 1316, 1317, 1323, 1333, 1356, 1371, 1385, 1389, 1398, 1405, 1411, 1432, 1482, 1485, 1490, 1502, 1504, 1505, 1512, 1523, 1526, 1636, 1661, 1696, 2975, 3012, 3029, 3034, 3036, 3044, 3051, 3053, 3060, 3063, 3072, 3074, 3081, 3087, 3108, 3123, 3185, 3194, 3205, 3213, 3527, 3707
Zero-point energy: 9.776 eV
Entropy at 298.15 K (vibrations below 60 cm^-1 counted as 60): 540.0 J/(mol K)
Rotational constants (GHz): 0.730, 0.195, 0.175